**Reaction thermochemistry (calculated, gas phase, 298.15 K, ±2 kJ/mol)**

| reaction | reaction enthalpy (kJ/mol) |
| --- | --- |
| CC(N)(O)B(O)O + C → CC + NC(O)B(O)O | 27.2 |
| CC(N)(O)B(O)O → C=C(N)B(O)O + O | 36.9 |